## Calculated geometry (gas phase, Å, at the energy minimum)

46
C15H23NO5S2
H 3.38 -1.10 1.66
H -3.60 -0.50 1.00
C 2.79 -0.21 1.45
C 1.47 -0.16 2.21
C -3.34 0.08 0.12
S -2.09 1.24 0.57
C -0.52 -0.47 -3.01
H 2.37 2.21 3.21
O 2.36 -0.69 -2.79
H -4.19 0.68 -0.21
C -0.01 -1.62 -2.41
O -1.61 1.89 -0.62
S 1.71 -1.73 -2.05
C -2.17 -2.66 -2.50
H -0.12 2.09 3.03
C 0.57 0.83 1.42
H 1.65 3.79 2.96
C 1.82 2.82 2.50
O -1.35 -0.29 2.50
H 1.69 1.94 -0.10
H 0.55 0.82 -0.79
H 1.01 -1.15 2.21
H 0.14 0.36 -3.22
H 2.31 -2.20 -0.01
H -1.68 0.48 2.98
H -2.81 -3.51 -2.31
H 1.58 0.13 3.25
C 0.48 2.20 2.12
C -2.69 -1.52 -3.11
C -1.87 -0.43 -3.36
H -2.97 -0.55 -0.68
C 2.37 -0.10 -0.01
H -3.73 -1.49 -3.40
C -0.81 0.17 1.29
H -0.41 -3.61 -1.70
H 3.19 0.20 -0.66
C 1.25 0.95 0.02
H -0.73 -0.69 0.62
H 2.45 2.98 1.63
H 3.41 0.66 1.69
C -0.83 -2.72 -2.14
H -2.27 0.46 -3.82
N 1.84 -1.41 -0.44
O 2.08 -3.10 -2.20
O -2.60 2.04 1.65
H -0.06 2.89 1.47
SMILES: CC[C@]1([C@@H](O)S(C)(=O)=O)CC[C@@H](NS(=O)(=O)c2ccccc2)C1

15
C5H7FO2
O -2.76 0.30 1.09
H 2.63 -0.15 0.28
H 1.57 -1.04 1.39
H 0.17 -1.52 -0.57
F -1.62 0.99 -1.69
C 0.58 0.45 0.21
O -0.53 0.57 1.14
C 0.05 -0.48 -0.88
C 1.78 -0.06 0.96
C -1.42 -0.14 -0.91
C -1.70 0.26 0.54
H 0.53 -0.34 -1.84
H -2.09 -0.91 -1.26
H 2.05 0.63 1.76
H 0.76 1.44 -0.20
SMILES: C[C@H]1C[C@H](F)C(=O)O1

33
C11H14N6O2
H 2.51 -3.99 0.82
C -2.86 1.05 -1.03
O -1.34 -0.96 -2.52
C 1.29 1.64 0.99
C -2.11 1.26 0.09
N 1.33 -0.59 -0.45
C 2.30 0.42 2.89
C -3.01 1.02 1.17
H 2.79 -1.99 2.26
C -2.56 1.09 -2.49
N 1.17 -1.67 -1.20
C 2.19 -3.02 0.49
H 1.54 -0.14 3.44
C 1.89 -0.68 0.76
H -0.42 0.88 -2.32
H -2.82 1.08 2.23
N -4.20 0.72 0.74
C 1.58 -2.85 -0.76
C 2.34 -1.91 1.28
H -2.52 2.13 -2.82
H -3.38 0.61 -3.01
H 1.40 -3.68 -1.43
N -0.16 1.42 1.15
H 3.27 -0.04 3.06
H 1.57 2.50 1.60
N -0.75 1.56 0.06
H -1.09 0.53 -3.92
H 1.51 1.83 -0.06
N 2.02 0.50 1.47
H 2.33 1.43 3.29
O -4.10 0.73 -0.67
H -0.47 -1.26 -2.23
C -1.25 0.41 -2.85
SMILES: CN(C/N=N/c1cnoc1CCO)c1cccnn1

34
C11H16N4O2S
C -0.85 -3.83 2.89
C -0.90 1.42 -1.62
H -2.13 -0.68 -0.62
C -1.42 -0.33 0.13
H 0.91 3.61 -1.83
H 0.42 0.95 -3.24
H -0.72 -0.48 2.58
H 1.77 3.01 -3.24
S 1.55 2.09 2.34
C -0.70 -2.38 3.24
N -0.86 -1.43 2.25
C 0.60 1.14 0.36
C 1.78 1.85 -0.03
C 1.25 2.70 -2.33
N 0.36 1.21 1.66
H 0.29 -0.30 -1.16
N 2.40 2.42 0.99
H -0.53 2.41 -3.47
N -0.59 -2.65 0.30
H -1.94 0.33 0.82
H -1.70 -4.00 2.23
H 3.20 2.56 -1.40
O -0.47 -2.01 4.38
C -0.93 -1.55 0.87
H 2.50 1.01 -1.84
C 0.05 1.85 -2.73
C -0.31 0.43 -0.60
H -1.29 2.29 -1.09
H -0.55 -3.44 -1.38
H -0.96 -4.39 3.81
H -1.76 0.93 -2.09
O -0.80 -2.56 -1.10
H 0.04 -4.17 2.35
C 2.27 2.00 -1.43
SMILES: CC(=O)N/C(C[C@H]1CCCCc2nsnc21)=N/O

26
C9H12ClN3O
C 1.13 0.77 -0.45
H -0.41 1.55 2.98
H 2.73 0.75 -1.89
C -0.84 0.75 1.15
C 0.81 0.67 -2.85
H 0.59 -0.73 2.56
C -1.15 -0.70 1.53
C -0.32 -2.63 2.72
C -0.24 0.76 -0.24
O -2.18 -1.24 1.19
C -1.09 0.69 -1.35
Cl -0.92 -2.66 4.43
N 1.33 0.70 -4.14
H -2.16 0.66 -1.20
H -1.24 0.61 -3.48
C -0.57 0.65 -2.64
H 0.73 0.28 -4.84
N -0.15 -1.32 2.23
H 0.42 2.23 1.76
H 2.27 0.35 -4.22
H 0.63 -3.16 2.74
H -1.06 -3.14 2.13
H 1.81 0.80 0.39
H -1.81 1.24 1.10
C 1.65 0.73 -1.74
N 0.07 1.35 2.12
SMILES: Nc1ccc([C@H](N)C(=O)NCCl)cc1